Conformers, calculated (isolated molecules, atoms numbered as in the SMILES, hydrogens last, machine-learned potential, ±0.1 kcal/mol)

**[SiH3]/C=C\[C@@H]1C[C@H]1c1ccco1**

| conformer | shape | relative energy (kcal/mol) |
| --- | --- | --- |
| 1 | C2-C3-C4-C5 -149°; C5-C6-C7-C8 -152° | 0.00 |
| 2 | C2-C3-C4-C5 -146°; C5-C6-C7-C8 -14° | 0.54 |
| 3 | C2-C3-C4-C5 124°; C5-C6-C7-C8 -146° | 1.43 |
| 4 | C2-C3-C4-C5 -41°; C5-C6-C7-C8 -150° | 1.72 |
| 5 | C2-C3-C4-C5 -42°; C5-C6-C7-C8 92° | 2.52 |

**Br[C@@H]1C[C@H]1c1cccs1**

| conformer | shape | relative energy (kcal/mol) |
| --- | --- | --- |
| 1 | C3-C4-C5-C6 -21° | 0.00 |
| 2 | C3-C4-C5-C6 126° | 0.37 |

**C#C[C@@H]1C[C@@H]1CC**

| conformer | shape | relative energy (kcal/mol) |
| --- | --- | --- |
| 1 | C4-C5-C6-C7 -154° | 0.00 |
| 2 | C4-C5-C6-C7 84° | 0.43 |
| 3 | C4-C5-C6-C7 -3° | 2.51 |

**C#C[C@@H]1C[C@H]1CC(=O)O**

| conformer | shape | relative energy (kcal/mol) |
| --- | --- | --- |
| 1 | C4-C5-C6-C7 -86°; C5-C6-C7-O8 -6°; C6-C7-O9-H17 179° | 0.00 |
| 2 | C4-C5-C6-C7 156°; C5-C6-C7-O8 8°; C6-C7-O9-H17 -179° | 0.27 |
| 3 | C4-C5-C6-C7 -77°; C5-C6-C7-O8 108°; C6-C7-O9-H17 178° | 0.27 |
| 4 | C4-C5-C6-C7 152°; C5-C6-C7-O8 89°; C6-C7-O9-H17 176° | 0.44 |
| 5 | C4-C5-C6-C7 36°; C5-C6-C7-O8 5°; C6-C7-O9-H17 -179° | 0.83 |

**C#C[C@@H]1C[C@@H]1CF**

| conformer | shape | relative energy (kcal/mol) |
| --- | --- | --- |
| 1 | C4-C5-C6-F7 -157° | 0.00 |
| 2 | C4-C5-C6-F7 -8° | 2.03 |

**C#C[C@@H]1C[C@H]1N(C)C**

| conformer | shape | relative energy (kcal/mol) |
| --- | --- | --- |
| 1 | C4-C5-N6-C7 153° | 0.00 |
| 2 | C4-C5-N6-C7 22° | 3.50 |
| 3 | C4-C5-N6-C7 -79° | 4.66 |